**Tautomers, computed (gas phase, 298.15 K, ±0.5 kcal/mol)**

tautomer A: tautomer B; ΔH (A to B) (kcal/mol); ΔG (A to B) (kcal/mol); B at equilibrium (%)
- CC(O)=C1CCCC(C(N)=O)N1: CC(=O)C1CCCC(C(N)=O)N1; -8.2; -8.5; >99
- CC(O)=C1CCCC(=C(N)O)N1: CC(=O)C1CCCC(C(N)=O)N1; -32.5; -32.4; >99
- CC(O)=C1CCCC(C(=N)O)N1: CC(=O)C1CCCC(C(N)=O)N1; -20.4; -21.2; >99
- CC(=O)C1CCCC(C(=N)O)N1: CC(=O)C1CCCC(C(N)=O)N1; -13.1; -13.4; >99
- CC(C)C=C(O)NCC1CC1: CC(C)CC(=O)NCC1CC1; -25.6; -25.4; >99
- CC(C)CC(O)=NCC1CC1: CC(C)CC(=O)NCC1CC1; -14.1; -14.2; >99